Relaxed molecules: calculated positions (bohr); atoms in no particular order

15
C4H6F3NO
F -5.547 -2.033 -3.260
F -2.262 -4.225 -2.261
F -1.818 -0.655 -4.127
H 0.261 1.018 4.330
H 4.429 0.947 -1.168
N -0.775 1.525 2.803
H 0.107 3.019 -0.832
C 3.618 1.344 0.681
C -0.870 -0.516 1.027
H 4.482 3.067 1.405
C 0.806 1.637 0.501
H -0.084 -2.336 1.526
O -3.251 -0.710 -0.165
C -3.209 -1.881 -2.409
H 4.112 -0.203 1.949

SMILES: C[C@@H]1N[C@H]1OC(F)(F)F


16
C4H9ClOSi
H -3.687 -0.234 -2.675
Si -2.621 3.185 0.242
H 5.101 -2.362 -0.617
H -0.545 4.711 -0.793
O 1.243 1.144 2.211
C 1.758 -0.625 0.836
H -3.028 3.530 2.958
H 5.343 -1.271 2.568
H -3.667 -1.296 0.455
C 0.007 -1.293 -1.308
C 4.118 -2.153 1.180
H 3.602 -4.046 1.812
H -0.029 -3.339 -1.565
Cl -5.865 4.744 -1.369
C -2.614 -0.168 -0.918
H 0.887 -0.525 -3.018

SMILES: CC(=O)CC[SiH2]Cl


25
C11H10O4
H 1.979 3.475 7.394
H -0.645 0.785 4.729
C 3.267 4.051 5.906
C -3.586 -2.242 -6.087
C 2.728 2.780 3.416
C 0.232 0.053 0.851
C -2.110 -2.582 -1.842
H -1.922 -8.266 -4.691
H -0.965 -6.228 -0.557
H 4.205 7.646 3.968
H -3.601 -5.693 -8.215
C 3.171 6.893 5.608
C -1.695 -5.146 -2.124
O 4.196 3.247 1.601
O 1.689 0.459 -1.063
C 0.617 1.168 3.181
O -1.696 -1.526 0.549
H 5.205 3.559 6.427
C -3.058 -1.102 -3.781
O 2.053 8.260 7.046
C -3.178 -4.817 -6.420
H -3.366 0.895 -3.486
H 3.042 1.717 -0.352
H -4.325 -1.114 -7.620
C -2.237 -6.264 -4.440

SMILES: O=CCC(=O)/C=C(\O)Oc1ccccc1


17
C6H9NO
C 3.758 2.255 0.265
C 2.430 2.825 2.784
H 3.626 2.433 4.414
C -2.376 -2.049 -2.356
H -2.677 -2.609 1.648
H -1.073 -1.903 -3.928
C -4.852 -1.866 -2.750
H -5.607 -1.585 -4.624
N 0.250 1.107 2.828
O 2.507 0.007 -0.636
C 0.495 -0.339 0.931
H 3.483 3.737 -1.134
H 1.794 4.774 2.915
H 5.761 1.844 0.446
H -0.109 -4.189 0.197
H -6.184 -1.993 -1.204
C -1.222 -2.450 0.205

SMILES: C=CCC1=NCCO1